Distorted molecules: calculated forces (eV/Å, ±0.009) and positions (Å); atoms in the order of the SMILES, hydrogens last

C=C[C@@H](S/C=C/S)C(F)F

Energy above the relaxed shape: 7.573 eV

18
forces, positions
C 2.465 5.472 7.493 1.537 1.660 1.312
C -9.121 1.107 -1.962 0.873 1.103 0.413
C 5.756 -5.136 9.315 1.153 0.101 -0.535
S -3.683 1.614 0.141 0.676 -1.636 -0.138
C 11.928 4.563 -18.096 -1.293 -1.084 -0.045
C -10.393 -8.794 17.562 -1.949 -1.345 0.841
S 0.960 0.662 -1.420 -3.773 -1.471 0.872
C -2.299 9.265 -7.470 1.108 0.320 -1.811
F -0.571 -1.679 0.902 1.880 1.593 -2.125
F 1.190 -1.436 0.630 -0.189 0.825 -2.213
H -0.650 -0.624 -0.715 2.607 1.641 1.599
H 1.483 -2.763 -3.212 0.977 2.522 2.221
H 3.065 -0.951 0.075 -0.321 1.460 0.384
H -1.243 0.197 -2.267 2.251 -0.092 -0.075
H 1.056 -0.873 2.928 -1.640 -0.642 -1.127
H -1.414 3.058 -2.162 -1.460 -2.206 1.716
H 0.120 -0.039 1.164 -3.945 -1.614 2.150
H 1.352 -3.645 -2.905 1.460 -0.165 -2.588

NCC(=O)O/N=C\Br

Energy above the relaxed shape: 1.015 eV

13
forces, positions
N -2.893 1.925 0.380 1.084 -2.498 0.776
C 5.140 -0.538 0.431 0.240 -1.171 0.891
C -2.107 -0.336 2.178 0.351 -0.289 -0.336
O 1.176 -0.110 -1.787 0.879 -0.546 -1.340
O 1.003 -1.579 0.402 -0.433 0.863 -0.090
N -3.047 5.676 0.026 -0.442 1.613 -1.204
C 2.781 -6.395 1.895 -1.167 2.773 -0.947
Br 0.113 0.197 -0.569 -1.956 3.089 0.737
H 1.159 0.529 -0.313 1.996 -2.273 0.473
H 0.057 -0.595 -0.276 0.653 -2.918 -0.030
H -2.041 -0.250 0.511 -0.725 -1.454 1.115
H -0.969 -0.662 -0.586 0.733 -0.580 1.719
H -0.372 2.138 -2.289 -1.271 3.441 -1.692

C=C[C@@H](O/C=C/CC(C)=O)OC(C)=O

Energy above the relaxed shape: 0.658 eV

28
forces, positions
C 0.002 0.003 -0.006 -1.748 -2.315 -3.339
C -0.015 -0.004 0.007 -0.829 -2.592 -2.421
C 0.048 0.011 -0.076 -0.442 -1.668 -1.312
O 0.223 -0.073 -0.218 0.958 -1.577 -1.322
C -2.833 0.546 2.095 1.543 -0.942 -0.265
C 10.627 0.448 -2.732 0.835 -0.499 0.864
C -1.522 -0.398 -0.231 1.739 0.242 1.887
C 0.130 -0.029 0.084 1.268 1.675 2.075
C -0.019 0.014 -0.006 2.021 2.493 3.092
O -0.042 0.026 0.009 0.341 2.132 1.445
O -0.020 -0.006 0.014 -0.969 -0.366 -1.524
C -0.014 -0.015 0.017 -1.893 0.092 -0.641
C 0.026 -0.014 0.004 -2.169 1.543 -0.875
O 0.013 0.025 -0.035 -2.385 -0.588 0.221
H 0.002 -0.009 -0.002 -2.263 -1.365 -3.348
H 0.003 0.011 0.015 -1.999 -3.034 -4.104
H 0.002 -0.003 0.000 -0.310 -3.542 -2.414
H 0.010 -0.012 0.026 -0.799 -2.038 -0.350
H -0.082 0.126 0.273 2.604 -0.836 -0.442
H -6.422 -0.553 0.997 -0.101 -0.584 1.012
H 0.072 0.074 0.054 1.662 -0.249 2.863
H -0.188 -0.199 -0.280 2.807 0.264 1.650
H 0.003 0.004 0.004 3.051 2.628 2.761
H 0.018 0.015 0.005 1.545 3.461 3.212
H -0.001 0.007 -0.015 2.054 1.971 4.049
H -0.010 0.001 0.002 -3.111 1.811 -0.412
H 0.000 0.003 -0.001 -2.174 1.769 -1.937
H -0.011 0.002 -0.003 -1.361 2.103 -0.402

C=CCCC(=O)[C@@H](O)[C@@H]1CO1

Energy above the relaxed shape: 0.381 eV

23
forces, positions
C -5.889 -2.587 -0.565 2.141 0.019 1.243
C -0.133 -0.070 -0.085 1.370 -0.139 2.318
C 0.009 0.022 0.045 -0.008 -0.737 2.347
C 0.009 0.018 0.008 -0.655 -0.912 0.984
C -0.009 0.014 -0.007 -1.126 0.389 0.387
O 0.009 -0.016 0.006 -1.423 1.358 1.053
C 0.008 -0.006 -0.013 -1.280 0.475 -1.128
O 0.005 -0.008 -0.013 -1.977 1.637 -1.474
C -0.009 0.005 0.011 0.080 0.493 -1.787
C -0.006 -0.002 -0.017 0.271 -0.106 -3.102
O 0.007 -0.001 -0.003 0.736 -0.770 -1.918
H -0.097 -0.040 0.019 1.835 -0.283 0.250
H 6.092 2.683 0.591 3.008 0.400 1.325
H 0.014 0.007 0.012 1.756 0.174 3.281
H -0.002 -0.007 0.000 0.042 -1.706 2.850
H 0.000 -0.011 -0.009 -0.650 -0.106 2.964
H -0.004 -0.005 -0.001 -1.555 -1.527 1.074
H 0.000 -0.004 -0.006 -0.009 -1.427 0.274
H -0.001 0.001 0.005 -1.815 -0.415 -1.476
H 0.000 0.009 0.012 -2.068 2.136 -0.649
H -0.002 0.001 0.000 0.724 1.313 -1.487
H 0.008 0.009 0.007 -0.571 -0.582 -3.588
H -0.008 -0.011 0.006 1.055 0.268 -3.748

COOc1ncccc1C=O

Energy above the relaxed shape: 4.948 eV

18
forces, positions
C 11.268 -7.342 -6.672 2.216 1.324 1.707
O -0.084 -0.689 0.306 2.109 -0.025 1.242
O 3.063 1.649 2.056 1.479 -0.192 -0.075
C 1.283 -3.935 -6.635 0.184 -0.152 0.085
N -1.880 1.871 2.202 -0.426 0.031 1.146
C -0.473 0.930 8.793 -1.760 0.060 0.975
C -6.025 0.964 -0.091 -2.432 -0.380 -0.048
C 3.127 -2.385 -6.561 -1.761 -0.727 -1.128
C -5.362 1.515 4.290 -0.300 -0.734 -1.218
C 0.039 3.174 2.968 0.417 -1.220 -2.390
O 0.150 -1.561 -2.923 -0.259 -1.415 -3.342
H -12.414 8.341 -0.115 1.548 1.864 1.610
H -0.620 -0.780 1.071 2.933 1.849 0.940
H 2.280 -0.229 4.904 2.805 1.193 2.470
H 1.431 -0.352 -3.709 -2.333 0.263 2.119
H 2.436 -0.363 -0.074 -3.599 -0.308 -0.032
H 1.139 0.427 1.662 -2.340 -1.063 -2.072
H 0.645 -1.235 -1.473 1.469 -0.957 -2.186

C=CO[C@@H](/C=C/c1cccs1)c1ccc(F)cc1

Energy above the relaxed shape: 2.396 eV

31
forces, positions
C 0.125 1.394 -2.335 2.459 1.873 2.658
C -1.080 0.314 -2.547 2.108 0.631 2.937
O -0.570 -0.938 -1.260 1.474 -0.200 2.072
C -1.595 -0.647 2.287 1.278 0.214 0.651
C 4.083 1.547 4.137 1.005 -1.045 -0.142
C -6.684 -1.992 -3.672 0.009 -1.177 -0.890
C 2.679 0.106 0.989 -0.387 -2.436 -1.598
C -1.908 0.534 -1.241 -1.477 -2.706 -2.324
C 0.429 0.607 0.962 -1.448 -3.948 -3.043
C 0.751 -1.678 -0.415 -0.305 -4.600 -2.752
S -0.409 1.243 0.309 0.744 -3.805 -1.695
C -2.528 2.300 -0.416 0.193 1.254 0.586
C 10.638 -8.619 0.516 -1.046 1.235 1.445
C -7.978 7.122 0.615 -1.977 2.022 1.259
C 0.335 0.415 -2.514 -1.861 3.093 0.381
F -0.268 -0.215 0.632 -2.846 3.988 0.202
C -0.876 1.424 0.084 -0.817 3.175 -0.534
C 0.387 -4.265 3.359 0.217 2.320 -0.404
H 0.212 -1.268 2.475 2.329 2.392 1.608
H 0.424 0.675 0.564 2.954 2.411 3.418
H 0.429 -0.465 1.689 2.173 0.134 3.844
H 1.761 1.157 -0.873 2.213 0.568 0.383
H 0.111 -0.274 -0.371 1.725 -1.815 0.092
H 1.356 -0.034 0.130 -0.866 -0.480 -0.961
H 0.373 -0.301 0.041 -2.300 -1.987 -2.415
H -0.611 -0.029 -0.350 -2.189 -4.352 -3.684
H -0.343 0.251 -0.102 0.030 -5.581 -3.081
H -0.494 1.443 -0.971 -1.002 0.381 2.202
H 0.391 -0.324 -0.696 -2.830 2.091 1.966
H -0.667 0.111 0.475 -0.709 3.913 -1.330
H 1.527 0.404 -1.502 1.063 2.317 -0.992